Tautomers (computed, isolated molecules, 298.15 K, ±0.5 to 1 kcal/mol):

| tautomer A | tautomer B | ΔH (A to B) (kcal/mol) | ΔG (A to B) (kcal/mol) | B at equilibrium (%) |
| --- | --- | --- | --- | --- |
| C=C(C=CS(C)(=O)=O)NC(C)=O | C=C(O)NC(=C)C=CS(C)(=O)=O | 23.2 | 23.9 | <1 |
| C=C(C=CS(C)(=O)=O)NC(C)=O | C=C(C=CS(C)(=O)=O)N=C(C)O | 8.2 | 8.8 | <1 |
| C=C(C=CS(C)(=O)=O)NC(C)=O | C=C(O)N=C(C)C=CS(C)(=O)=O | 20.0 | 20.7 | <1 |
| C=C(C=CS(C)(=O)=O)NC(C)=O | CC(=O)N=C(C)C=CS(C)(=O)=O | 3.7 | 3.2 | <1 |
| CC(OC(O)C=Cc1c(C(C)(C)C)nnc(N)c1F)c1nnco1 | CC(OC(O)C=Cc1c(C(C)(C)C)n[nH]c(=N)c1F)c1nnco1 | 10.5 | 10.1 | <1 |
| CC(C)(C)C(N)C(=O)NCBr | CC(C)(C)C(N)C(O)=NCBr | 15.1 | 14.9 | <1 |
| CC(C)(C)C(N)C(=O)NCBr | CC(C)(C)C(=N)C(O)NCBr | 20.5 | 20.1 | <1 |
| CC(C)(C)C(N)C(=O)NCBr | CC(C)(C)C(N)=C(O)NCBr | 23.4 | 23.6 | <1 |
| CS(=O)(=O)c1cccnc1C(N)=O | CS(=O)(=O)c1cccnc1C(=N)O | 12.8 | 13.3 | <1 |
| COC(=O)CC=NCC(C)=O | COC(=O)C=CNC=C(C)O | 0.8 | 2.2 | 2 |
| COC(=O)CC=NCC(C)=O | COC(=O)CC=NC=C(C)O | 1.0 | 1.9 | 4 |
| COC(=O)CC=NCC(C)=O | COC(O)=CC=NC=C(C)O | 11.7 | 13.3 | <1 |
| CSCC(=O)Nc1cccc(CN)c1 | CSC=C(O)Nc1cccc(CN)c1 | 23.3 | 23.1 | <1 |
| CSCC(=O)Nc1cccc(CN)c1 | CSCC(O)=Nc1cccc(CN)c1 | 13.5 | 13.3 | <1 |